## Calculated conformers of [SiH3]C1C=CC=CC=C1 (gas phase, atoms numbered as in the SMILES, hydrogens last, machine-learned potential, ±0.1 kcal/mol)

conformer,shape,relative energy (kcal/mol)
1,differs in other angles,0.00
2,differs in other angles,0.81